**Acidities, calculated (isolated molecules, 298.15 K, ±0.6 kcal/mol)**

**CC(=O)Oc1cccc(C(=O)O)c1**

ion formed	atom	deprotonation enthalpy (kcal/mol)
CC(=O)Oc1cccc(C(=O)[O-])c1	O	336.3
[CH2-]C(=O)Oc1cccc(C(=O)O)c1	C	357.1

**COC(=O)CC(=O)C=CCC(=O)O**

ion formed	atom	deprotonation enthalpy (kcal/mol)
COC(=O)[CH-]C(=O)C=CCC(=O)O	C	322.2
COC(=O)CC(=O)C=CCC(=O)[O-]	O	331.0
COC(=O)CC(=O)C=C[CH-]C(=O)O	C	332.0